# Calculated conformers (isolated molecules, atoms numbered as in the SMILES, hydrogens last, ±0.1 kcal/mol)

## C=C[C@H]1CN[C@@H](CC)C1

conformer	shape	ΔE (kcal/mol)
1	C1-C2-C3-C4 123°; N5-C6-C7-C8 -65°	0.00
2	C1-C2-C3-C4 122°; N5-C6-C7-C8 -178°	0.11
3	C1-C2-C3-C4 -122°; N5-C6-C7-C8 -66°	0.65
4	C1-C2-C3-C4 -123°; N5-C6-C7-C8 -177°	1.02
5	C1-C2-C3-C4 122°; N5-C6-C7-C8 62°	1.03

## C=C[C@H](OC(=O)C[C@H]1CO1)c1ccc(C#N)cc1

conformer	shape	ΔE (kcal/mol)
1	C1-C2-C3-O4 -123°; C2-C3-O4-C5 167°; C3-O4-C5-O6 -2°; O4-C5-C7-C8 -102°; C5-C7-C8-C9 -28°	0.00
2	C1-C2-C3-O4 -123°; C2-C3-O4-C5 162°; C3-O4-C5-O6 -5°; O4-C5-C7-C8 -31°; C5-C7-C8-C9 -135°	0.35
3	C1-C2-C3-O4 -118°; C2-C3-O4-C5 105°; C3-O4-C5-O6 -1°; O4-C5-C7-C8 -99°; C5-C7-C8-C9 -35°	0.39
4	C1-C2-C3-O4 1°; C2-C3-O4-C5 156°; C3-O4-C5-O6 -3°; O4-C5-C7-C8 -114°; C5-C7-C8-C9 92°	0.93
5	C1-C2-C3-O4 -123°; C2-C3-O4-C5 161°; C3-O4-C5-O6 -3°; O4-C5-C7-C8 173°; C5-C7-C8-C9 93°	1.16

## COc1ccc(C[C@](N)(O)P(C)C)cc1

conformer	shape	ΔE (kcal/mol)
1	C1-O2-C3-C4 -1°; C5-C6-C7-C8 -100°; C6-C7-C8-N9 52°; C7-C8-N9-H23 -179°; C7-C8-O10-H25 -179°	0.00
2	C1-O2-C3-C4 178°; C5-C6-C7-C8 -98°; C6-C7-C8-N9 54°; C7-C8-N9-H23 -52°; C7-C8-O10-H25 -71°	0.89
3	C1-O2-C3-C4 0°; C5-C6-C7-C8 -95°; C6-C7-C8-N9 55°; C7-C8-N9-H23 -56°; C7-C8-O10-H25 -59°	2.08
4	C1-O2-C3-C4 -180°; C5-C6-C7-C8 -100°; C6-C7-C8-N9 47°; C7-C8-N9-H23 -48°; C7-C8-O10-H25 160°	2.25
5	C1-O2-C3-C4 -180°; C5-C6-C7-C8 78°; C6-C7-C8-N9 48°; C7-C8-N9-H23 71°; C7-C8-O10-H25 160°	2.28

## CC(=O)NCN(C)C(=O)CC1CC1

conformer	shape	ΔE (kcal/mol)
1	C1-C2-N4-C5 175°; C2-N4-C5-N6 -80°; N4-C5-N6-C7 104°; C5-N6-C8-O9 -3°; N6-C8-C10-C11 -79°	0.00
2	C1-C2-N4-C5 175°; C2-N4-C5-N6 -79°; N4-C5-N6-C7 105°; C5-N6-C8-O9 -3°; N6-C8-C10-C11 -79°	0.02
3	C1-C2-N4-C5 -170°; C2-N4-C5-N6 76°; N4-C5-N6-C7 -110°; C5-N6-C8-O9 -2°; N6-C8-C10-C11 -72°	0.25
4	C1-C2-N4-C5 175°; C2-N4-C5-N6 -77°; N4-C5-N6-C7 100°; C5-N6-C8-O9 -4°; N6-C8-C10-C11 -173°	0.33
5	C1-C2-N4-C5 -173°; C2-N4-C5-N6 96°; N4-C5-N6-C7 -70°; C5-N6-C8-O9 -162°; N6-C8-C10-C11 -95°	2.87